Geometry, calculated (isolated molecules, Å, at the energy minimum)

CO[C@H](c1nncc2c1C[C@@H]2B(O)O)[C@H]1NCCCO1, C12H18BN3O4:

38
C12H18BN3O4
C 0.119 2.871 1.770
O -0.362 1.573 1.486
C 0.646 0.599 1.616
C 1.605 0.638 0.459
N 2.835 0.153 0.671
N 3.692 -0.035 -0.336
C 3.315 0.171 -1.606
C 2.053 0.678 -1.875
C 1.224 0.990 -0.823
C 0.101 1.470 -1.706
C 0.962 0.897 -2.914
B 0.378 -0.501 -3.381
O -0.075 -1.429 -2.493
O 0.321 -0.782 -4.710
C 0.006 -0.789 1.676
N -0.951 -0.900 2.749
C -2.322 -0.647 2.304
C -2.758 -1.649 1.222
C -1.516 -2.122 0.473
O -0.568 -1.060 0.387
H 0.506 2.926 2.791
H 0.912 3.165 1.077
H -0.720 3.552 1.664
H 1.197 0.726 2.554
H 4.054 -0.088 -2.352
H -0.880 1.033 -1.536
H 0.019 2.555 -1.731
H 1.170 1.575 -3.739
H -0.010 -1.186 -1.559
H -0.042 -1.657 -4.869
H 0.817 -1.502 1.860
H -0.891 -1.820 3.164
H -2.351 0.365 1.913
H -2.979 -0.688 3.170
H -3.263 -2.511 1.660
H -3.457 -1.174 0.533
H -1.052 -2.976 0.979
H -1.738 -2.421 -0.548

Rotational constants (GHz): 0.479, 0.298, 0.234

N#CC1=CCC[C@H]1C#N, C7H6N2:

15
C7H6N2
N -1.064 3.385 -0.697
C -0.786 2.310 -0.368
C -0.405 0.993 0.023
C -1.019 0.237 0.940
C -0.383 -1.116 1.056
C 0.967 -0.926 0.346
C 0.748 0.250 -0.632
C 0.369 -0.212 -1.973
N 0.061 -0.606 -3.016
H -1.890 0.549 1.497
H -0.266 -1.439 2.089
H -1.007 -1.859 0.553
H 1.717 -0.620 1.073
H 1.321 -1.820 -0.160
H 1.635 0.874 -0.732

Rotational constants (GHz): 2.138, 1.588, 1.044

C[S@](=O)COCF, C3H7FO2S:

14
C3H7FO2S
C -1.389 -0.985 -1.273
S 0.078 -1.531 -0.399
O -0.319 -1.715 1.019
C 0.955 0.066 -0.483
O 0.217 1.104 0.102
C 0.486 1.294 1.449
F 1.688 1.957 1.588
H -1.794 -0.114 -0.765
H -1.130 -0.758 -2.306
H -2.092 -1.813 -1.237
H 1.914 -0.085 0.015
H 1.121 0.297 -1.534
H -0.299 1.933 1.840
H 0.563 0.350 1.983

Rotational constants (GHz): 4.506, 1.241, 1.152

CC(C)(C)Oc1cc(N)n[nH]1, C7H13N3O:

24
C7H13N3O
C 2.494 -0.384 -1.517
C 1.070 -0.424 -1.003
C 0.652 -1.848 -0.677
C 0.108 0.222 -1.983
O 1.134 0.369 0.223
C -0.031 0.643 0.841
C -0.888 -0.110 1.616
C -1.884 0.812 2.011
N -3.031 0.539 2.755
N -1.666 2.029 1.536
N -0.531 1.894 0.799
H 2.573 -0.953 -2.442
H 3.171 -0.814 -0.782
H 2.797 0.644 -1.710
H -0.383 -1.888 -0.344
H 0.747 -2.469 -1.568
H 1.294 -2.258 0.101
H 0.422 1.240 -2.213
H 0.089 -0.352 -2.909
H -0.904 0.248 -1.579
H -0.804 -1.152 1.865
H -3.469 1.391 3.070
H -2.856 -0.076 3.533
H -0.104 2.696 0.378

Rotational constants (GHz): 2.634, 0.637, 0.587

CC(C)(C)[C@H](O)C(=O)OCC(F)(F)F, C8H13F3O3:

27
C8H13F3O3
C -0.067 -0.108 1.714
C 0.906 -0.821 0.777
C 1.460 -2.057 1.484
C 2.051 0.116 0.404
C 0.182 -1.324 -0.498
O 1.049 -2.050 -1.337
C -0.420 -0.199 -1.314
O 0.109 0.267 -2.289
O -1.618 0.200 -0.838
C -2.230 1.287 -1.515
C -2.026 2.555 -0.718
F -2.566 2.469 0.498
F -2.602 3.578 -1.353
F -0.732 2.837 -0.563
H -0.953 -0.715 1.906
H 0.427 0.077 2.668
H -0.393 0.852 1.318
H 0.650 -2.713 1.808
H 2.023 -1.755 2.367
H 2.117 -2.621 0.826
H 1.691 1.016 -0.095
H 2.581 0.422 1.306
H 2.765 -0.381 -0.252
H -0.628 -1.988 -0.189
H 1.322 -1.449 -2.040
H -1.804 1.422 -2.505
H -3.294 1.082 -1.571

Rotational constants (GHz): 1.264, 0.408, 0.365

C[C@H]1CC[C@H]1C(=O)NC1CC1, C9H15NO:

26
C9H15NO
C 1.295 -0.535 1.618
C 0.955 -1.703 0.719
C -0.178 -2.663 1.142
C -0.631 -2.732 -0.331
C 0.181 -1.451 -0.621
C -0.655 -0.197 -0.548
O -1.694 -0.124 0.084
N -0.115 0.883 -1.184
C -0.767 2.152 -1.192
C -0.729 2.967 0.061
C 0.107 3.369 -1.124
H 0.401 0.044 1.853
H 1.720 -0.892 2.556
H 2.023 0.131 1.152
H 1.855 -2.272 0.482
H 0.113 -3.591 1.630
H -0.917 -2.143 1.749
H -1.698 -2.667 -0.520
H -0.209 -3.588 -0.854
H 0.797 -1.449 -1.521
H 0.655 0.732 -1.810
H -1.668 2.210 -1.787
H -1.601 3.554 0.299
H -0.220 2.525 0.903
H -0.191 4.233 -1.698
H 1.172 3.205 -1.059

Rotational constants (GHz): 2.332, 0.660, 0.606